# Calculated effects of one substituent (gas phase)

## Length of the C-S bond

| substituent | molecule | length of the C-S bond (Å) |
| --- | --- | --- |
| H | CC(=O)NCNS(=O)(=O)c1ccccc1 | 1.761 |
| methyl | CC(=O)NCNS(=O)(=O)c1cccc(C)c1 | 1.761 |
| acetyl | CC(=O)NCNS(=O)(=O)c1cccc(C(C)=O)c1 | 1.762 |
| hydroxymethyl | CC(=O)NCNS(=O)(=O)c1cccc(CO)c1 | 1.765 |
| carbamoyl | CC(=O)NCNS(=O)(=O)c1cccc(C(N)=O)c1 | 1.766 |
| aminomethyl | CC(=O)NCNS(=O)(=O)c1cccc(CN)c1 | 1.767 |
| ethyl | CCc1cccc(S(=O)(=O)NCNC(C)=O)c1 | 1.768 |
| methylthio | CSc1cccc(S(=O)(=O)NCNC(C)=O)c1 | 1.769 |
| isopropyl | CC(=O)NCNS(=O)(=O)c1cccc(C(C)C)c1 | 1.769 |
| cyclopropyl | CC(=O)NCNS(=O)(=O)c1cccc(C2CC2)c1 | 1.769 |
| dimethylamino | CC(=O)NCNS(=O)(=O)c1cccc(N(C)C)c1 | 1.769 |
| vinyl | C=Cc1cccc(S(=O)(=O)NCNC(C)=O)c1 | 1.770 |
| carboxy | CC(=O)NCNS(=O)(=O)c1cccc(C(=O)O)c1 | 1.770 |
| amino | CC(=O)NCNS(=O)(=O)c1cccc(N)c1 | 1.770 |
| formyl | CC(=O)NCNS(=O)(=O)c1cccc(C=O)c1 | 1.770 |
| ethynyl | C#Cc1cccc(S(=O)(=O)NCNC(C)=O)c1 | 1.771 |
| methoxy | COc1cccc(S(=O)(=O)NCNC(C)=O)c1 | 1.771 |
| mercapto | CC(=O)NCNS(=O)(=O)c1cccc(S)c1 | 1.772 |
| hydroxy | CC(=O)NCNS(=O)(=O)c1cccc(O)c1 | 1.772 |
| fluoro | CC(=O)NCNS(=O)(=O)c1cccc(F)c1 | 1.772 |
| chloro | CC(=O)NCNS(=O)(=O)c1cccc(Cl)c1 | 1.772 |
| bromo | CC(=O)NCNS(=O)(=O)c1cccc(Br)c1 | 1.773 |
| cyano | CC(=O)NCNS(=O)(=O)c1cccc(C#N)c1 | 1.774 |
| nitro | CC(=O)NCNS(=O)(=O)c1cccc([N+](=O)[O-])c1 | 1.775 |

## Length of the C:N bond

| substituent | molecule | length of the C:N bond (Å) |
| --- | --- | --- |
| methoxy | COc1cc(F)no1 | 1.298 |
| tert-butyl | CC(C)(C)c1cc(F)no1 | 1.298 |
| methyl | Cc1cc(F)no1 | 1.298 |
| isopropyl | CC(C)c1cc(F)no1 | 1.299 |
| ethyl | CCc1cc(F)no1 | 1.299 |
| acetoxy | CC(=O)Oc1cc(F)no1 | 1.299 |
| dimethylamino | CN(C)c1cc(F)no1 | 1.299 |
| benzyl | Fc1cc(Cc2ccccc2)on1 | 1.299 |
| amino | Nc1cc(F)no1 | 1.299 |
| aminomethyl | NCc1cc(F)no1 | 1.299 |
| hydroxymethyl | OCc1cc(F)no1 | 1.299 |
| mercapto | Fc1cc(S)on1 | 1.299 |
| cyclopropyl | Fc1cc(C2CC2)on1 | 1.299 |
| acetamido | CC(=O)Nc1cc(F)no1 | 1.300 |
| H | Fc1ccon1 | 1.300 |
| vinyl | C=Cc1cc(F)no1 | 1.300 |
| phenyl | Fc1cc(-c2ccccc2)on1 | 1.300 |
| chloro | Fc1cc(Cl)on1 | 1.300 |
| bromo | Fc1cc(Br)on1 | 1.300 |
| methylthio | CSc1cc(F)no1 | 1.300 |
| hydroxy | Oc1cc(F)no1 | 1.301 |
| fluoro | Fc1cc(F)on1 | 1.301 |
| trifluoromethyl | Fc1cc(C(F)(F)F)on1 | 1.301 |
| ethynyl | C#Cc1cc(F)no1 | 1.301 |
| cyano | N#Cc1cc(F)no1 | 1.302 |
| methylsulfonyl | CS(=O)(=O)c1cc(F)no1 | 1.302 |
| carbamoyl | NC(=O)c1cc(F)no1 | 1.303 |
| methoxycarbonyl | COC(=O)c1cc(F)no1 | 1.303 |
| carboxy | O=C(O)c1cc(F)no1 | 1.303 |
| acetyl | CC(=O)c1cc(F)no1 | 1.304 |
| nitro | O=[N+]([O-])c1cc(F)no1 | 1.304 |
| formyl | O=Cc1cc(F)no1 | 1.305 |

## Length of the C=O bond

| substituent | molecule | length of the C=O bond (Å) |
| --- | --- | --- |
| cyano | N#Cc1cccc(NC(=O)C[N+](=O)[O-])c1 | 1.213 |
| nitro | O=C(C[N+](=O)[O-])Nc1cccc([N+](=O)[O-])c1 | 1.213 |
| fluoro | O=C(C[N+](=O)[O-])Nc1cccc(F)c1 | 1.213 |
| bromo | O=C(C[N+](=O)[O-])Nc1cccc(Br)c1 | 1.213 |
| methylsulfonyl | CS(=O)(=O)c1cccc(NC(=O)C[N+](=O)[O-])c1 | 1.213 |
| chloro | O=C(C[N+](=O)[O-])Nc1cccc(Cl)c1 | 1.213 |
| trifluoromethyl | O=C(C[N+](=O)[O-])Nc1cccc(C(F)(F)F)c1 | 1.213 |
| formyl | O=Cc1cccc(NC(=O)C[N+](=O)[O-])c1 | 1.214 |
| acetoxy | CC(=O)Oc1cccc(NC(=O)C[N+](=O)[O-])c1 | 1.214 |
| carboxy | O=C(C[N+](=O)[O-])Nc1cccc(C(=O)O)c1 | 1.214 |
| ethynyl | C#Cc1cccc(NC(=O)C[N+](=O)[O-])c1 | 1.214 |
| H | O=C(C[N+](=O)[O-])Nc1ccccc1 | 1.214 |
| methoxycarbonyl | COC(=O)c1cccc(NC(=O)C[N+](=O)[O-])c1 | 1.214 |
| cyclopropyl | O=C(C[N+](=O)[O-])Nc1cccc(C2CC2)c1 | 1.214 |
| hydroxymethyl | O=C(C[N+](=O)[O-])Nc1cccc(CO)c1 | 1.214 |
| methyl | Cc1cccc(NC(=O)C[N+](=O)[O-])c1 | 1.214 |
| mercapto | O=C(C[N+](=O)[O-])Nc1cccc(S)c1 | 1.214 |
| ethyl | CCc1cccc(NC(=O)C[N+](=O)[O-])c1 | 1.215 |
| vinyl | C=Cc1cccc(NC(=O)C[N+](=O)[O-])c1 | 1.215 |
| aminomethyl | NCc1cccc(NC(=O)C[N+](=O)[O-])c1 | 1.215 |
| isopropyl | CC(C)c1cccc(NC(=O)C[N+](=O)[O-])c1 | 1.215 |
| acetyl | CC(=O)c1cccc(NC(=O)C[N+](=O)[O-])c1 | 1.215 |
| amino | Nc1cccc(NC(=O)C[N+](=O)[O-])c1 | 1.215 |
| tert-butyl | CC(C)(C)c1cccc(NC(=O)C[N+](=O)[O-])c1 | 1.215 |
| methylthio | CSc1cccc(NC(=O)C[N+](=O)[O-])c1 | 1.215 |
| carbamoyl | NC(=O)c1cccc(NC(=O)C[N+](=O)[O-])c1 | 1.215 |
| hydroxy | O=C(C[N+](=O)[O-])Nc1cccc(O)c1 | 1.215 |
| methoxy | COc1cccc(NC(=O)C[N+](=O)[O-])c1 | 1.215 |
| acetamido | CC(=O)Nc1cccc(NC(=O)C[N+](=O)[O-])c1 | 1.216 |
| dimethylamino | CN(C)c1cccc(NC(=O)C[N+](=O)[O-])c1 | 1.216 |